Computed conformers (isolated molecules, atoms numbered as in the SMILES, hydrogens last, from a machine-learned potential, ±0.4 kJ/mol)

COCc1ccnc(C=O)n1:

| conformer | shape | relative energy (kJ/mol) |
| --- | --- | --- |
| 1 | C1-O2-C3-C4 -180°; O2-C3-C4-C5 0°; N7-C8-C9-O10 -179° | 0.00 |
| 2 | C1-O2-C3-C4 179°; O2-C3-C4-C5 0°; N7-C8-C9-O10 -1° | 1.51 |
| 3 | C1-O2-C3-C4 -78°; O2-C3-C4-C5 -23°; N7-C8-C9-O10 179° | 3.60 |
| 4 | C1-O2-C3-C4 -72°; O2-C3-C4-C5 103°; N7-C8-C9-O10 1° | 15.94 |
| 5 | C1-O2-C3-C4 -70°; O2-C3-C4-C5 157°; N7-C8-C9-O10 0° | 16.53 |

COc1ccc2ccc(S)cc2n1:

| conformer | shape | relative energy (kJ/mol) |
| --- | --- | --- |
| 1 | C1-O2-C3-C4 -179°; C8-C9-S10-H21 -179° | 0.00 |
| 2 | C1-O2-C3-C4 180°; C8-C9-S10-H21 0° | 0.84 |
| 3 | C1-O2-C3-C4 1°; C8-C9-S10-H21 180° | 23.61 |

CC(=O)O[C@@H](F)CCC(=O)O:

| conformer | shape | relative energy (kJ/mol) |
| --- | --- | --- |
| 1 | C1-C2-O4-C5 -178°; C2-O4-C5-F6 81°; O4-C5-C7-C8 -177°; C5-C7-C8-C9 -71°; C7-C8-C9-O10 -6° | 0.00 |
| 2 | C1-C2-O4-C5 -178°; C2-O4-C5-F6 81°; O4-C5-C7-C8 -58°; C5-C7-C8-C9 -178°; C7-C8-C9-O10 -3° | 1.38 |
| 3 | C1-C2-O4-C5 -178°; C2-O4-C5-F6 82°; O4-C5-C7-C8 61°; C5-C7-C8-C9 68°; C7-C8-C9-O10 5° | 1.50 |
| 4 | C1-C2-O4-C5 176°; C2-O4-C5-F6 156°; O4-C5-C7-C8 -55°; C5-C7-C8-C9 83°; C7-C8-C9-O10 13° | 1.85 |
| 5 | C1-C2-O4-C5 -177°; C2-O4-C5-F6 82°; O4-C5-C7-C8 -178°; C5-C7-C8-C9 -179°; C7-C8-C9-O10 2° | 2.33 |

S=CCOc1ccccc1:

| conformer | shape | relative energy (kJ/mol) |
| --- | --- | --- |
| 1 | S1-C2-C3-O4 -159°; C2-C3-O4-C5 73°; C3-O4-C5-C6 2° | 0.00 |
| 2 | S1-C2-C3-O4 160°; C2-C3-O4-C5 -179°; C3-O4-C5-C6 -1° | 1.45 |
| 3 | S1-C2-C3-O4 0°; C2-C3-O4-C5 -80°; C3-O4-C5-C6 -176° | 4.06 |

NS(=O)(=O)CBr:

| conformer | shape | relative energy (kJ/mol) |
| --- | --- | --- |
| 1 | H7-N1-S2-O3 125°; N1-S2-C5-Br6 -61° | 0.00 |
| 2 | H7-N1-S2-O3 -47°; N1-S2-C5-Br6 -57° | 0.78 |
| 3 | H7-N1-S2-O3 -3°; N1-S2-C5-Br6 180° | 4.67 |

C=C(C)/C=C\CBr:

| conformer | shape | relative energy (kJ/mol) |
| --- | --- | --- |
| 1 | C1-C2-C4-C5 46°; C4-C5-C6-Br7 -105° | 0.00 |
| 2 | C1-C2-C4-C5 52°; C4-C5-C6-Br7 121° | 2.90 |